**Reaction energies (computed, isolated molecules, 298.15 K, ±2 kJ/mol)**

reaction                                type                             ΔH (kJ/mol)  ΔG (kJ/mol)  log10 K
O=C(OCO)C(O)Br + C -> CC(=O)OCO + OCBr  exchange of groups with methane  11.0         -1.0         0.2